**Electron affinities of radicals (calculated, gas phase, 298.15 K, from a machine-learned potential, ±1.8 kJ/mol)**

{"radical": "C=CN(Cl)C([O])=O", "anion": "C=CN(Cl)C(=O)[O-]", "electron_affinity_kj_per_mol": 399}